Calculated conformers (isolated molecules, atoms numbered as in the SMILES, hydrogens last, machine-learned potential, ±0.1 kcal/mol)

**C=C/C(=C\CC#N)C1CC1**

conformer: shape, energy above the lowest (kcal/mol)
1: C1-C2-C3-C4 -175°; C3-C4-C5-C6 -117°; C2-C3-C8-C9 -81°, 0.00
2: C1-C2-C3-C4 -47°; C3-C4-C5-C6 101°; C2-C3-C8-C9 81°, 1.18
3: C1-C2-C3-C4 47°; C3-C4-C5-C6 -101°; C2-C3-C8-C9 78°, 1.47
4: C1-C2-C3-C4 47°; C3-C4-C5-C6 138°; C2-C3-C8-C9 -152°, 1.48
5: C1-C2-C3-C4 48°; C3-C4-C5-C6 138°; C2-C3-C8-C9 82°, 2.10

**COC1=CCC[C@@H]1CC(=O)O**

1: C1-O2-C3-C4 0°; C6-C7-C8-C9 69°; C7-C8-C9-O10 12°; C8-C9-O11-H23 -178°, 0.00
2: C1-O2-C3-C4 1°; C6-C7-C8-C9 61°; C7-C8-C9-O10 -114°; C8-C9-O11-H23 -179°, 0.71
3: C1-O2-C3-C4 0°; C6-C7-C8-C9 169°; C7-C8-C9-O10 -39°; C8-C9-O11-H23 178°, 0.83
4: C1-O2-C3-C4 3°; C6-C7-C8-C9 177°; C7-C8-C9-O10 135°; C8-C9-O11-H23 -179°, 1.17

**C=CCCC[C@@H](Cl)CN**

1: C1-C2-C3-C4 -123°; C2-C3-C4-C5 58°; C3-C4-C5-C6 56°; C4-C5-C6-Cl7 58°; C5-C6-C8-N9 -58°, 0.00
2: C1-C2-C3-C4 117°; C2-C3-C4-C5 173°; C3-C4-C5-C6 59°; C4-C5-C6-Cl7 60°; C5-C6-C8-N9 179°, 0.10
3: C1-C2-C3-C4 118°; C2-C3-C4-C5 173°; C3-C4-C5-C6 58°; C4-C5-C6-Cl7 58°; C5-C6-C8-N9 174°, 0.11
4: C1-C2-C3-C4 111°; C2-C3-C4-C5 58°; C3-C4-C5-C6 55°; C4-C5-C6-Cl7 58°; C5-C6-C8-N9 173°, 0.45
5: C1-C2-C3-C4 -112°; C2-C3-C4-C5 -64°; C3-C4-C5-C6 -179°; C4-C5-C6-Cl7 63°; C5-C6-C8-N9 174°, 0.54

**NN[C@@H]1CNC[C@@H]2[C@@H]([N+](=O)[O-])N[C@@H]3C[C@@H](C(N)=O)C[C@@H]3[C@@]2(F)C1**

1: H24-N1-N2-C3 -28°; N1-N2-C3-C4 -74°; C7-C8-N9-O10 92°; C14-C15-C16-N17 -122°; C15-C16-N17-H40 -177°, 0.00
2: H24-N1-N2-C3 149°; N1-N2-C3-C4 -175°; C7-C8-N9-O10 146°; C14-C15-C16-N17 -155°; C15-C16-N17-H40 -175°, 0.03
3: H24-N1-N2-C3 154°; N1-N2-C3-C4 -71°; C7-C8-N9-O10 94°; C14-C15-C16-N17 -123°; C15-C16-N17-H40 -5°, 0.17
4: H24-N1-N2-C3 -33°; N1-N2-C3-C4 -168°; C7-C8-N9-O10 -37°; C14-C15-C16-N17 -155°; C15-C16-N17-H40 -179°, 0.36
5: H24-N1-N2-C3 29°; N1-N2-C3-C4 -166°; C7-C8-N9-O10 86°; C14-C15-C16-N17 -152°; C15-C16-N17-H40 7°, 1.46

**NN[C@@H]1CNC[C@@H]2[C@H]([N+](=O)[O-])N[C@@H]3C[C@H](C(N)=O)C[C@@H]3[C@]2(F)C1**

1: H24-N1-N2-C3 89°; N1-N2-C3-C4 -74°; C7-C8-N9-O10 -136°; C14-C15-C16-N17 47°; C15-C16-N17-H40 7°; C6 on C7 axial; N9 on C8 equatorial; C14 on C13 equatorial; C19 on C20 axial; F22 on C21 axial; C23 on C21 equatorial, 0.00
2: H24-N1-N2-C3 90°; N1-N2-C3-C4 -75°; C7-C8-N9-O10 49°; C14-C15-C16-N17 -167°; C15-C16-N17-H40 -4°; C6 on C7 axial; N9 on C8 equatorial; C14 on C13 equatorial; C19 on C20 axial; F22 on C21 axial; C23 on C21 equatorial, 0.60
3: H24-N1-N2-C3 32°; N1-N2-C3-C4 71°; C7-C8-N9-O10 75°; C14-C15-C16-N17 96°; C15-C16-N17-H40 -173°; C6 on C7 axial; N9 on C8 equatorial; C14 on C13 equatorial; C19 on C20 axial; F22 on C21 axial; C23 on C21 equatorial; hydrogen bond N12-H···O18 2.11 Å, 1.44
4: H24-N1-N2-C3 -96°; N1-N2-C3-C4 -177°; C7-C8-N9-O10 -138°; C14-C15-C16-N17 48°; C15-C16-N17-H40 8°; C6 on C7 axial; N9 on C8 equatorial; C14 on C13 equatorial; C19 on C20 axial; F22 on C21 axial; C23 on C21 equatorial, 2.33
5: H24-N1-N2-C3 87°; N1-N2-C3-C4 60°; C7-C8-N9-O10 44°; C14-C15-C16-N17 47°; C15-C16-N17-H40 171°; C6 on C7 axial; N9 on C8 equatorial; C14 on C13 equatorial; C19 on C20 axial; F22 on C21 axial; C23 on C21 equatorial, 2.67

**NN[C@@H]1CNC[C@H]2[C@@H]([N+](=O)[O-])N[C@@H]3C[C@H](C(N)=O)C[C@@H]3[C@@]2(F)C1**

1: H24-N1-N2-C3 -146°; N1-N2-C3-C4 -60°; C7-C8-N9-O10 142°; C14-C15-C16-N17 92°; C15-C16-N17-H40 -175°; C6 on C7 axial; N9 on C8 equatorial; C14 on C13 axial; C19 on C20 equatorial; F22 on C21 axial; C23 on C21 equatorial, 0.00
2: H24-N1-N2-C3 -89°; N1-N2-C3-C4 -159°; C7-C8-N9-O10 144°; C14-C15-C16-N17 41°; C15-C16-N17-H40 -16°; C6 on C7 axial; N9 on C8 equatorial; C14 on C13 axial; C19 on C20 equatorial; F22 on C21 axial; C23 on C21 equatorial, 1.17
3: H24-N1-N2-C3 111°; N1-N2-C3-C4 -168°; C7-C8-N9-O10 -137°; C14-C15-C16-N17 108°; C15-C16-N17-H40 0°, 1.41
4: H24-N1-N2-C3 -28°; N1-N2-C3-C4 -75°; C7-C8-N9-O10 149°; C14-C15-C16-N17 178°; C15-C16-N17-H40 9°; C6 on C7 axial; N9 on C8 equatorial; C14 on C13 axial; C19 on C20 equatorial; F22 on C21 axial; C23 on C21 equatorial, 2.25
5: H24-N1-N2-C3 87°; N1-N2-C3-C4 -57°; C7-C8-N9-O10 142°; C14-C15-C16-N17 179°; C15-C16-N17-H40 172°; C6 on C7 axial; N9 on C8 equatorial; C14 on C13 axial; C19 on C20 equatorial; F22 on C21 axial; C23 on C21 equatorial, 2.81